Calculated positions (Å), relaxed molecules. Atoms in the order of the SMILES, hydrogens last

atom x y z
C1 -2.614 -2.357 3.884
O2 -1.764 -1.701 2.933
C3 -0.615 -1.270 3.436
O4 -0.263 -1.396 4.583
C5 0.254 -0.585 2.441
N6 -0.141 -0.453 1.237
O7 0.863 0.208 0.509
C8 0.483 0.478 -0.784
O9 -0.610 0.254 -1.213
C10 1.661 1.056 -1.517
C11 1.324 1.900 -2.743
C12 0.721 1.152 -3.930
O13 -0.685 1.050 -3.899
H14 -2.868 -1.674 4.691
H15 -3.497 -2.643 3.327
H16 -2.113 -3.228 4.295
H17 1.208 -0.220 2.800
H18 2.283 0.204 -1.808
H19 2.251 1.627 -0.801
H20 2.259 2.357 -3.069
H21 0.651 2.715 -2.470
H22 0.954 1.694 -4.844
H23 1.186 0.162 -4.012
H24 -0.924 0.671 -3.045

Bonds of each atom but hydrogen, with their lengths:
C1: O2 1.434, H14 1.087, H15 1.082, H16 1.086
O2: C1 1.434, C3 1.326
C3: O2 1.326, O4 1.206, C5 1.488
O4: C3 1.206
C5: C3 1.488, N6 1.274, H17 1.083
N6: C5 1.274, O7 1.405
O7: N6 1.405, C8 1.374
C8: O7 1.374, O9 1.195, C10 1.503
O9: C8 1.195
C10: C8 1.503, C11 1.526, H18 1.094, H19 1.089
C11: C10 1.526, C12 1.527, H20 1.091, H21 1.092
C12: C11 1.527, O13 1.410, H22 1.088, H23 1.097
O13: C12 1.410, H24 0.964

Double bonds: C3=O4, C5=N6, C8=O9

SMILES: COC(=O)/C=N/OC(=O)CCCO

---

atom x y z
C1 2.164 -1.278 -3.435
O2 1.257 -0.653 -2.554
C3 0.578 -1.597 -1.741
C4 -0.349 -0.864 -0.795
C5 0.370 0.130 0.114
O6 0.810 1.284 -0.612
Si7 -0.707 0.789 1.524
C8 -2.239 1.570 0.797
C9 -1.177 -0.636 2.642
C10 0.284 2.052 2.470
H11 2.937 -1.822 -2.883
H12 2.629 -0.500 -4.032
H13 1.644 -1.979 -4.095
H14 0.019 -2.291 -2.381
H15 1.313 -2.179 -1.172
H16 -1.114 -0.334 -1.368
H17 -0.858 -1.620 -0.189
H18 1.241 -0.384 0.553
H19 1.213 0.959 -1.424
H20 -2.839 0.843 0.249
H21 -1.963 2.368 0.108
H22 -2.869 1.998 1.579
H23 -0.291 -1.141 3.034
H24 -1.754 -0.279 3.496
H25 -1.785 -1.379 2.124
H26 -0.291 2.472 3.296
H27 0.585 2.864 1.809
H28 1.190 1.607 2.886

Bonds of each atom but hydrogen, with their lengths:
C1: O2 1.410, H11 1.095, H12 1.085, H13 1.094
O2: C1 1.410, C3 1.419
C3: O2 1.419, C4 1.514, H14 1.097, H15 1.097
C4: C3 1.514, C5 1.527, H16 1.093, H17 1.094
C5: C4 1.527, O6 1.433, Si7 1.893, H18 1.103
O6: C5 1.433, H19 0.963
Si7: C5 1.893, C8 1.867, C9 1.871, C10 1.863
C8: Si7 1.867, H20 1.090, H21 1.090, H22 1.092
C9: Si7 1.871, H23 1.093, H24 1.091, H25 1.091
C10: Si7 1.863, H26 1.091, H27 1.089, H28 1.092

SMILES: COCC[C@@H](O)[Si](C)(C)C

---

atom x y z
C1 3.327 0.650 -0.892
C2 2.803 1.449 0.034
C3 1.344 1.536 0.353
O4 0.632 0.593 -0.429
C5 -0.710 0.835 -0.526
C6 -1.595 -0.140 -0.721
C7 -1.280 -1.604 -0.785
C8 -2.117 -2.369 0.236
C9 -1.527 -2.145 -2.192
C10 1.108 1.263 1.819
C11 0.097 1.997 2.572
O12 1.487 2.322 2.695
H13 4.393 0.631 -1.064
H14 2.700 0.007 -1.491
H15 3.433 2.092 0.637
H16 0.985 2.550 0.138
H17 -0.997 1.880 -0.483
H18 -2.628 0.160 -0.858
H19 -0.224 -1.733 -0.543
H20 -1.915 -2.024 1.250
H21 -1.905 -3.437 0.188
H22 -3.181 -2.229 0.039
H23 -1.306 -3.212 -2.238
H24 -2.570 -2.005 -2.478
H25 -0.906 -1.632 -2.925
H26 1.396 0.271 2.149
H27 -0.501 2.744 2.065
H28 -0.344 1.548 3.452

Bonds of each atom but hydrogen, with their lengths:
C1: C2 1.331, H13 1.080, H14 1.080
C2: C1 1.331, C3 1.496, H15 1.083
C3: C2 1.496, O4 1.417, C10 1.510, H16 1.097
O4: C3 1.417, C5 1.367
C5: O4 1.367, C6 1.331, H17 1.085
C6: C5 1.331, C7 1.499, H18 1.084
C7: C6 1.499, C8 1.526, C9 1.528, H19 1.091
C8: C7 1.526, H20 1.090, H21 1.090, H22 1.091
C9: C7 1.528, H23 1.091, H24 1.091, H25 1.089
C10: C3 1.510, C11 1.459, O12 1.426, H26 1.084
C11: C10 1.459, O12 1.433, H27 1.083, H28 1.082
O12: C10 1.426, C11 1.433

Double bonds: C1=C2, C5=C6

SMILES: C=C[C@@H](O/C=C\C(C)C)[C@@H]1CO1

---

atom x y z
O1 1.398 -1.346 -1.975
C2 0.196 -1.277 -1.825
C3 -0.734 -0.554 -2.730
Si4 -1.024 1.204 -2.094
C5 -0.436 -1.965 -0.599
O6 -1.575 -2.369 -0.654
C7 0.437 -2.051 0.630
C8 0.505 -0.661 1.220
C9 -0.522 -0.207 2.048
C10 -0.520 1.091 2.541
C11 0.519 1.944 2.190
Cl12 0.528 3.566 2.794
C13 1.550 1.518 1.365
C14 1.535 0.214 0.882
H15 -1.699 -1.061 -2.752
H16 -0.305 -0.499 -3.728
H17 -2.076 1.826 -2.917
H18 0.227 1.975 -2.203
H19 -1.452 1.152 -0.683
H20 1.432 -2.387 0.342
H21 -0.016 -2.755 1.322
H22 -1.335 -0.873 2.307
H23 -1.312 1.443 3.184
H24 2.349 2.196 1.106
H25 2.328 -0.123 0.228

Bonds of each atom but hydrogen, with their lengths:
O1: C2 1.213
C2: O1 1.213, C3 1.485, C5 1.541
C3: C2 1.485, Si4 1.892, H15 1.090, H16 1.088
Si4: C3 1.892, H17 1.473, H18 1.474, H19 1.475
C5: C2 1.541, O6 1.210, C7 1.510
O6: C5 1.210
C7: C5 1.510, C8 1.512, H20 1.089, H21 1.086
C8: C7 1.512, C9 1.395, C14 1.393
C9: C8 1.395, C10 1.388, H22 1.082
C10: C9 1.388, C11 1.389, H23 1.079
C11: C10 1.389, Cl12 1.731, C13 1.387
Cl12: C11 1.731
C13: C11 1.387, C14 1.391, H24 1.079
C14: C8 1.393, C13 1.391, H25 1.082

Double bonds: O1=C2, C5=O6
Aromatic bonds: C8:C9, C8:C14, C9:C10, C10:C11, C11:C13, C13:C14

SMILES: O=C(C[SiH3])C(=O)Cc1ccc(Cl)cc1

---

atom x y z
C1 3.546 0.357 2.296
C2 2.599 -0.578 2.241
C3 2.149 -1.261 0.988
C4 0.678 -1.008 0.673
C5 0.175 -1.752 -0.565
C6 -1.104 -1.005 -0.923
C7 -0.723 0.471 -0.738
C8 -1.904 1.381 -0.428
C9 -2.961 1.395 -1.511
O10 -2.357 1.867 -2.710
C11 0.343 0.468 0.384
H12 3.825 0.825 3.229
H13 4.071 0.674 1.404
H14 2.091 -0.869 3.155
H15 2.307 -2.339 1.087
H16 2.758 -0.921 0.146
H17 0.081 -1.342 1.529
H18 0.028 -2.817 -0.388
H19 0.904 -1.645 -1.374
H20 -1.466 -1.224 -1.927
H21 -1.896 -1.275 -0.216
H22 -0.264 0.819 -1.665
H23 -1.551 2.403 -0.274
H24 -2.372 1.056 0.506
H25 -3.364 0.388 -1.657
H26 -3.785 2.050 -1.215
H27 -3.027 1.904 -3.393
H28 -0.019 0.976 1.278
H29 1.241 1.002 0.067

Bonds of each atom but hydrogen, with their lengths:
C1: C2 1.332, H12 1.080, H13 1.082
C2: C1 1.332, C3 1.496, H14 1.085
C3: C2 1.496, C4 1.525, H15 1.094, H16 1.093
C4: C3 1.525, C5 1.529, C11 1.541, H17 1.096
C5: C4 1.529, C6 1.524, H18 1.090, H19 1.094
C6: C5 1.524, C7 1.536, H20 1.090, H21 1.095
C7: C6 1.536, C8 1.523, C11 1.548, H22 1.091
C8: C7 1.523, C9 1.513, H23 1.092, H24 1.094
C9: C8 1.513, O10 1.423, H25 1.094, H26 1.093
O10: C9 1.423, H27 0.957
C11: C4 1.541, C7 1.548, H28 1.090, H29 1.092

Double bond: C1=C2

SMILES: C=CC[C@@H]1CC[C@@H](CCO)C1

---

atom x y z
C1 1.832 -0.359 -2.204
C2 0.412 -0.327 -1.655
C3 0.369 -0.549 -0.144
C4 1.006 0.586 0.592
O5 0.886 1.757 0.324
O6 1.733 0.168 1.654
P7 -1.397 -0.829 0.409
C8 -1.248 -0.643 2.231
C9 -2.165 0.789 0.017
H10 2.434 0.437 -1.767
H11 1.836 -0.223 -3.284
H12 2.316 -1.310 -1.982
H13 -0.048 0.634 -1.881
H14 -0.194 -1.099 -2.134
H15 0.898 -1.467 0.118
H16 2.066 0.969 2.079
H17 -0.588 -1.411 2.631
H18 -2.237 -0.785 2.664
H19 -0.874 0.337 2.529
H20 -1.573 1.633 0.371
H21 -2.315 0.884 -1.058
H22 -3.147 0.810 0.491

Bonds of each atom but hydrogen, with their lengths:
C1: C2 1.523, H10 1.089, H11 1.089, H12 1.090
C2: C1 1.523, C3 1.528, H13 1.089, H14 1.092
C3: C2 1.528, C4 1.495, P7 1.872, H15 1.091
C4: C3 1.495, O5 1.207, O6 1.353
O5: C4 1.207
O6: C4 1.353, H16 0.966
P7: C3 1.872, C8 1.838, C9 1.833
C8: P7 1.838, H17 1.089, H18 1.089, H19 1.090
C9: P7 1.833, H20 1.090, H21 1.090, H22 1.091

Double bond: C4=O5

SMILES: CC[C@@H](C(=O)O)P(C)C